# Bond lengths and angles of FC(F)(F)O[C@H]1CCc2nnoc21, computed (gas phase, atoms numbered as in the SMILES, hydrogens last)

bond: length (Å)
F1-C2: 1.334
C2-F3: 1.318
C2-F4: 1.339
C2-O5: 1.343
O5-C6: 1.443
C6-C7: 1.548
C7-C8: 1.558
C8-C9: 1.489
C9:N10: 1.372
N10:N11: 1.249
N11:O12: 1.493
O12:C13: 1.316
C13-C6: 1.491
C13:C9: 1.345

angle: value (degrees)
F1-C2-F3: 108.9
F1-C2-F4: 106.6
F1-C2-O5: 112.6
F3-C2-F4: 108.3
F3-C2-O5: 108.3
F4-C2-O5: 112.0
C2-O5-C6: 115.2
O5-C6-C7: 108.4
O5-C6-C13: 110.9
C7-C6-C13: 100.7
C6-C7-C8: 108.9
C7-C8-C9: 100.2
C8-C9-N10: 139.2
C8-C9-C13: 113.8